Calculated reaction enthalpies from bond strengths (gas phase, 298.15 K, bond dissociation enthalpies in kcal/mol, from a machine-learned potential, ±0.6 kcal/mol)

C#Cc1cccc(NCC)c1 + OO → O + C#Cc1cccc(NCCO)c1: ΔH -61.9 kcal/mol
  broken: H-C in C#Cc1cccc(NCC)c1 102.2, O-O in OO 50.1
  formed: H-O in O 118.6, C-O in C#Cc1cccc(NCCO)c1 95.6

C#Cc1cccc(NCS)c1 + C → C#CC + SCNc1ccccc1: ΔH 5.7 kcal/mol
  broken: C-C in C#Cc1cccc(NCS)c1 139.7, C-H in C 104.7
  formed: C-C in C#CC 126.2, C-H in SCNc1ccccc1 112.5